# Geometry and vibrations, computed (gas phase, Å, at the energy minimum)

## OB(O)C1=CCC[C@@H]1[SiH3], C5H11BO2Si

20
OB(O)C1=CCC[C@@H]1[SiH3] C5H11BO2Si
H 0.012 2.584 -0.863
H -0.016 1.704 2.036
C 1.437 -0.359 -0.381
C 0.203 1.535 -1.094
H 1.993 1.635 0.166
H -2.172 2.336 1.197
H 1.311 -3.000 0.371
O -1.759 -2.259 0.199
B -0.408 -2.098 0.157
O 0.374 -3.193 0.399
C 1.627 1.096 -0.713
H 2.273 -1.043 -0.287
H 0.064 1.404 -2.168
H -1.848 0.157 2.170
C 0.147 -0.683 -0.185
Si -1.226 1.209 1.344
C -0.723 0.548 -0.344
H -1.632 0.328 -0.906
H -2.004 -3.161 0.413
H 2.348 1.262 -1.512

Vibrational wavenumbers, cm⁻¹: 33, 95, 117, 131, 156, 204, 250, 340, 414, 429, 498, 542, 576, 596, 633, 652, 695, 779, 820, 864, 889, 929, 940, 960, 965, 970, 994, 1029, 1037, 1044, 1094, 1138, 1211, 1233, 1254, 1289, 1326, 1344, 1400, 1418, 1486, 1506, 1651, 2234, 2238, 2260, 3025, 3041, 3062, 3084, 3095, 3160, 3855, 3895
Zero-point energy: 412 kJ/mol
Entropy at 298.15 K (vibrations below 60 cm^-1 counted as 60): 415.4 J/(mol K)
Rotational constants (GHz): 1.816, 1.081, 0.786

## OB(O)C1=CCC[C@@H]1c1ccco1, C9H11BO3

24
OB(O)C1=CCC[C@@H]1c1ccco1 C9H11BO3
C 1.019 -0.783 -1.805
H 2.460 0.648 -2.573
H 1.523 2.129 -0.379
C -0.236 0.674 0.926
H 0.736 2.130 -1.954
B -1.285 -1.668 -1.070
C -0.604 0.624 3.136
C 1.960 0.377 -1.643
H -2.071 -0.912 0.552
C 0.579 0.028 2.856
O -2.222 -1.624 -0.076
C 1.043 1.496 -1.123
O 0.820 0.045 1.516
H -1.040 0.749 4.111
H -1.120 1.327 -0.832
H 1.332 -0.438 3.462
O -1.328 -2.708 -1.950
C -0.212 0.785 -0.559
H 2.740 0.121 -0.922
H 1.299 -1.704 -2.300
C -1.138 1.046 1.873
C -0.170 -0.590 -1.219
H -2.058 1.576 1.693
H -2.025 -3.326 -1.721

Vibrational wavenumbers, cm⁻¹: 48, 59, 71, 83, 145, 166, 203, 300, 317, 356, 394, 519, 561, 571, 609, 623, 642, 684, 721, 752, 768, 818, 836, 867, 877, 881, 901, 934, 940, 977, 1010, 1025, 1046, 1050, 1060, 1102, 1108, 1159, 1186, 1224, 1230, 1258, 1274, 1295, 1320, 1340, 1348, 1382, 1423, 1431, 1483, 1502, 1550, 1629, 1667, 3037, 3049, 3066, 3084, 3119, 3193, 3250, 3266, 3292, 3804, 3855
Zero-point energy: 507 kJ/mol
Entropy at 298.15 K (vibrations below 60 cm^-1 counted as 60): 451.1 J/(mol K)
Rotational constants (GHz): 1.090, 0.711, 0.509